# Geometry, calculated (gas phase, Å, at the energy minimum)

## C1CS[C@H]2C[C@]23NCN[C@H]3SC1, C8H14N2S2

26
C1CS[C@H]2C[C@]23NCN[C@H]3SC1
H 1.108 -1.534 2.546
C -0.494 0.333 -2.919
H -0.303 -0.308 -3.785
H 1.632 1.799 1.597
H 2.774 -0.148 0.694
H -0.720 0.583 3.313
S -1.724 0.341 -0.371
C 1.096 1.260 0.830
H 1.474 1.166 -3.132
H -1.016 1.216 -3.295
S 1.771 -0.480 -1.452
C 0.832 0.801 -2.331
H -1.001 -1.426 -1.773
H -0.621 -1.064 3.979
H -0.529 -1.617 0.166
C -0.696 -0.694 0.727
H 0.678 1.626 -1.643
H -2.382 -0.579 -2.455
H 0.447 1.847 0.200
N 0.838 -0.555 2.551
C -0.514 -0.465 3.077
C 1.803 0.052 0.263
C 0.644 -0.124 1.184
N -1.372 -0.981 1.997
H -2.311 -0.609 2.012
C -1.412 -0.440 -1.980

Rotational constants (GHz): 1.158, 0.666, 0.486

## CC(C)[C@@H]1C[C@@H](Cl)SC[C@@H]1Cl, C8H14Cl2S

25
CC(C)[C@@H]1C[C@@H](Cl)SC[C@@H]1Cl
C -1.000 2.003 -1.112
H 0.991 1.229 -1.290
H -0.974 2.584 -2.034
H 0.616 0.593 3.435
C -0.328 0.029 -2.465
H 1.086 -3.183 0.998
C 0.658 -1.367 -0.080
H -0.380 0.694 -3.326
H -2.021 1.641 -0.977
H -1.294 -0.476 -2.380
H -0.525 -2.508 1.279
C 0.240 -0.007 2.611
C 0.529 -2.259 1.143
H -0.161 1.670 1.377
C 0.394 0.737 1.294
H 1.452 0.982 1.179
H 0.436 -0.717 -2.675
H -0.773 2.682 -0.293
C -0.081 -0.037 0.065
C -0.024 0.832 -1.204
H -1.130 -0.315 0.222
Cl -1.519 -0.241 2.971
S 1.157 -1.540 2.669
H 0.257 -1.914 -0.929
Cl 2.392 -1.113 -0.479

Rotational constants (GHz): 0.897, 0.615, 0.423

## CC(C)[C@@H]1C[C@@H](Cl)SC[C@H]1Cl, C8H14Cl2S

25
CC(C)[C@@H]1C[C@@H](Cl)SC[C@H]1Cl
H -1.052 0.339 -1.958
S 2.171 -1.654 1.647
H 0.864 -2.888 0.060
H -0.433 2.714 -1.841
Cl -0.637 -2.202 2.499
C -0.196 -0.337 -0.141
H 0.999 1.706 -1.711
H -2.041 1.805 0.523
C 0.630 -0.947 2.220
C 0.072 1.982 -1.210
C 1.621 -2.106 -0.009
H -0.819 0.527 1.729
H 0.840 -0.533 3.203
H 1.847 -0.146 -0.851
C 0.095 0.130 1.290
H 0.322 2.480 -0.272
C -2.175 1.227 -0.392
H -0.920 -1.156 -0.086
H 0.837 0.931 1.279
H 2.494 -2.512 -0.515
H -2.813 0.373 -0.162
H -2.703 1.862 -1.101
C -0.840 0.780 -0.983
Cl 0.760 -1.465 -2.452
C 1.075 -0.909 -0.766

Rotational constants (GHz): 0.867, 0.560, 0.430